**Calculated conformers (gas phase, atoms numbered as in the SMILES, hydrogens last, from a machine-learned potential, ±0.4 kJ/mol)**

N#C[C@H]1CC[C@H](F)CC1:

conformer  shape                                     ΔE (kJ/mol)
1          C2 on C3 axial; F7 on C6 axial            0.0
2          C2 on C3 equatorial; F7 on C6 equatorial  4.5
3          differs in other angles                   31.3

N[C@H]1CC[C@@H](C(F)(F)F)CC1:

conformer  shape                                                                      ΔE (kJ/mol)
1          H12-N1-C2-C3 -179°; C4-C5-C6-F7 -57°; N1 on C2 equatorial; C6 on C5 axial  0.0
2          H12-N1-C2-C3 -173°; C4-C5-C6-F7 -54°                                       13.3
3          H12-N1-C2-C3 54°; C4-C5-C6-F7 178°                                         15.5
4          H12-N1-C2-C3 180°; C4-C5-C6-F7 179°                                        16.1
5          H12-N1-C2-C3 -62°; C4-C5-C6-F7 -53°                                        18.0

N[C@H]1CC[C@@H](C=O)CC1:

conformer  shape                                                                      ΔE (kJ/mol)
1          H10-N1-C2-C3 -180°; C4-C5-C6-O7 131°; N1 on C2 equatorial; C6 on C5 axial  0.0
2          H10-N1-C2-C3 63°; C4-C5-C6-O7 126°; N1 on C2 axial; C6 on C5 equatorial    1.2
3          H10-N1-C2-C3 61°; C4-C5-C6-O7 -119°; N1 on C2 axial; C6 on C5 equatorial   1.3
4          H10-N1-C2-C3 178°; C4-C5-C6-O7 -119°; N1 on C2 equatorial; C6 on C5 axial  9.3
5          H10-N1-C2-C3 72°; C4-C5-C6-O7 127°                                         20.1